Reaction energies (calculated, gas phase, 298.15 K, ±2 to 5 kJ/mol):

reaction,type,reaction enthalpy (kJ/mol),ΔG (kJ/mol)
CS(=O)(=O)CNC(=O)c1cccc([N+](=O)[O-])c1 + ClCl → CS(=O)(=O)CNC(=O)c1cc(Cl)cc([N+](=O)[O-])c1 + Cl,chlorination of the aromatic ring,-112,-109
CN(COC(=O)OCC=NO)c1nc(B(O)O)nc(C(=O)F)n1 + C → C=NO + CCOC(=O)OCN(C)c1nc(B(O)O)nc(C(=O)F)n1,exchange of groups with methane,15,5
C[Si](C)(C)C=CBr + ClCl → C[Si](C)(C=CBr)CCl + Cl,chlorination of a saturated carbon,-109,-108
N#Cc1cncc(F)c1 + ClCl → N#Cc1cncc(F)c1Cl + Cl,chlorination of the aromatic ring,-105,-102
COCC1C=N1 + C → CC1C=N1 + COC,exchange of groups with methane,19,13
C=CC(F)SC#N + OO → C=CC(F)S(=O)C#N + O,oxidation of the sulfur atom with hydrogen peroxide,-161,-157